One bond to hydrogen stretched or pressed, calculated positions (Å) and forces (eV/Å, ±0.009). Atoms in the order of the SMILES, hydrogens last

molecule                   bond    relaxed length (Å)  length (Å)  force on H, away from its neighbour (eV/Å)  energy above the relaxed shape (eV)
C=Cc1ccc(S(C)(=O)=O)[nH]1  C1–H12  1.079               0.991       3.998                                       0.160

# C=Cc1ccc(S(C)(=O)=O)[nH]1

atom x y z Fx Fy Fz
C1 -1.887 -1.465 2.569 2.501 1.766 -2.365
C2 -2.311 -0.797 1.490 0.104 0.014 -0.013
C3 -1.471 -0.098 0.538 -0.037 0.000 -0.009
C4 -1.845 0.633 -0.580 0.010 0.010 -0.014
C5 -0.675 1.152 -1.176 -0.004 -0.019 0.039
C6 0.379 0.716 -0.403 0.010 0.015 -0.030
S7 2.092 0.931 -0.563 0.016 0.019 0.012
C8 2.572 -0.254 -1.781 0.025 0.013 0.011
O9 2.351 2.230 -1.101 -0.009 -0.024 0.004
O10 2.657 0.517 0.693 -0.005 0.003 -0.019
N11 -0.111 -0.048 0.620 0.006 -0.010 0.031
H12 -2.533 -1.915 3.171 -2.602 -1.817 2.431
H13 -0.840 -1.541 2.831 0.028 0.034 -0.054
H14 -3.371 -0.750 1.275 -0.012 -0.001 0.007
H15 -2.859 0.778 -0.912 0.002 0.000 0.002
H16 -0.596 1.776 -2.048 -0.002 0.012 -0.022
H17 2.081 -0.009 -2.717 -0.006 -0.003 -0.013
H18 2.298 -1.247 -1.437 -0.005 -0.010 0.002
H19 3.652 -0.166 -1.880 -0.011 0.001 0.004
H20 0.471 -0.403 1.359 -0.007 -0.003 -0.002